Calculated positions (Å), a relaxed molecule. Atoms in no particular order

{"atoms": ["C", "C", "O", "N", "N", "H", "O", "O", "H", "H", "O", "O", "H"],
 "positions": [[0.38, -1.22, -0.5], [-1.0, 0.8, -0.44], [-1.79, 0.15, -1.06], [0.25, 0.19, -0.12], [1.11, 0.67, 0.87], [0.15, -1.25, -1.56], [0.96, 1.83, 1.26], [-1.2, 2.04, -0.05], [-0.43, 2.33, 0.48], [1.4, -1.52, -0.31], [1.98, -0.07, 1.26], [-0.46, -2.05, 0.24], [-1.36, -1.89, -0.07]]}

Bonds of each atom but hydrogen, with their lengths:
C1: N4 1.47, H6 1.09, H10 1.08, O12 1.39
C2: O3 1.20, N4 1.43, O8 1.32
O3: C2 1.20
N4: C1 1.47, C2 1.43, N5 1.40
N5: N4 1.40, O7 1.23, O11 1.21
O7: N5 1.23
O8: C2 1.32, H9 0.98
O11: N5 1.21
O12: C1 1.39, H13 0.97

Double bonds: C2=O3, N5=O11

SMILES: O=C(O)N(CO)[N+](=O)[O-]

Atoms in the order of the SMILES: O3, C2, O8, N4, C1, O12, N5, O11, O7